## Computed enthalpies of isomers of C18H27N3O2 (gas phase, 298.15 K, from a machine-learned potential, ±1.4 kJ/mol)

{"isomer": "CNc1ccccc1C(=O)N[C@@H]1C[C@@H]2CCOCC[C@H]2[C@@H](N)C1", "delta_h_relative_to_the_lowest_isomer_listed_kj_per_mol": 0}
{"isomer": "CNc1ccccc1C(=O)N[C@@H]1C[C@@H]2CCOCC[C@@H]2[C@H](N)C1", "delta_h_relative_to_the_lowest_isomer_listed_kj_per_mol": 2}
{"isomer": "CNc1ccccc1C(=O)N[C@@H]1C[C@@H]2CCOCC[C@@H]2[C@@H](N)C1", "delta_h_relative_to_the_lowest_isomer_listed_kj_per_mol": 10}
{"isomer": "CNc1ccccc1C(=O)N[C@@H]1C[C@H]2CCOCC[C@@H]2[C@H](N)C1", "delta_h_relative_to_the_lowest_isomer_listed_kj_per_mol": 21}